# Effects of one substituent (computed, isolated molecules, 298.15 K, ±0.5 kcal/mol)

## Bond dissociation enthalpy

substituent        molecule             product                      bond dissociation enthalpy (kcal/mol)
methyl             CC(=O)C1=CC1C        CC(=O)C1=[C]C1C + [H]        106.6
2-oxopropyl        CC(=O)CC1C=C1C(C)=O  CC(=O)CC1[C]=C1C(C)=O + [H]  107.5
dimethylphosphino  CC(=O)C1=CC1P(C)C    CC(=O)C1=[C]C1P(C)C + [H]    107.6
H                  CC(=O)C1=CC1         CC(=O)C1=[C]C1 + [H]         108.4
methoxycarbonyl    COC(=O)C1C=C1C(C)=O  COC(=O)C1[C]=C1C(C)=O + [H]  110.3
difluoromethyl     CC(=O)C1=CC1C(F)F    CC(=O)C1=[C]C1C(F)F + [H]    111.0

## Hydrogenation of the C=O bond with [H][H]

substituent      molecule              product              reaction enthalpy (kcal/mol)
methoxycarbonyl  COC(=O)C(O)C(=O)CCCl  COC(=O)C(O)C(O)CCCl  -18.7
chloromethyl     O=C(CCCl)C(O)CCl      OC(CCl)C(O)CCCl      -17.3
mercapto         O=C(CCCl)C(O)S        OC(S)C(O)CCCl        -16.8
fluoromethyl     O=C(CCCl)C(O)CF       OC(CF)C(O)CCCl       -16.4
2-hydroxyethyl   O=C(CCCl)C(O)CCO      OCCC(O)C(O)CCCl      -15.2
H                O=C(CO)CCCl           OCC(O)CCCl           -15.0

## Proton affinity

substituent      molecule             product                   proton affinity (kcal/mol)
cyano            N#CC(CN)CS           N#CC(C[NH3+])CS           214.8
chloro           NCC(Cl)CS            [NH3+]CC(Cl)CS            214.8
trifluoromethyl  NCC(CS)C(F)(F)F      [NH3+]CC(CS)C(F)(F)F      215.3
2-thienyl        NCC(CS)c1cccs1       [NH3+]CC(CS)c1cccs1       222.5
H                NCCCS                [NH3+]CCCS                222.8
methyl           CC(CN)CS             CC(C[NH3+])CS             223.6
4-chlorophenyl   NCC(CS)c1ccc(Cl)cc1  [NH3+]CC(CS)c1ccc(Cl)cc1  224.2
methylthio       CSC(CN)CS            CSC(C[NH3+])CS            225.2
2-hydroxyethyl   NCC(CS)CCO           [NH3+]CC(CS)CCO           233.5